# Computed isomers of C10H16FN3O3S4 (gas phase, 298.15 K, ±0.3 kcal/mol)

| isomer | enthalpy above the lowest of these (kcal/mol) |
| --- | --- |
| O=S(=O)(N[C@]1(CS)CCCC[C@@H]1S)c1nsnc1OCF | 0.5 |
| O=S(=O)(N[C@]1(CS)CCCC[C@H]1S)c1nsnc1OCF | 0.0 |